# Torsional energies of N#Cc1ccc(-n2cccc2)cc1 (calculated, gas phase, the rest relaxed at each angle, atoms numbered as in the SMILES, hydrogens last, ±0.4 kJ/mol)

C5-C6-N7-C8 angle (degrees),relative energy (kJ/mol)
0,3.6
60,5.2
120,5.1
180,3.6
240,5.1
300,5.2